**Calculated molecules in contact (gas phase, best geometry found, against the relaxed molecules far apart, ±0.004 eV)**

pair: interaction energy (eV)
COC/C=C/Cl with tetrahydrofuran, C1CCOC1: -0.250
CCCOC=O with 2-pyridone, O=c1cccc[nH]1: -0.451